Conformers, calculated (isolated molecules, atoms numbered as in the SMILES, hydrogens last, machine-learned potential, ±0.4 kJ/mol):

**CN/C(=C/[C@]1(C(=O)O)C[C@@H]2COCC[C@]2(CO)O1)c1cnsc1**

conformer	shape	energy above the lowest (kJ/mol)
1	C1-N2-C3-C4 -10°; C3-C4-C5-C6 -122°; C4-C5-C6-O7 125°; C5-C6-O8-H29 180°; C14-C15-C16-O17 178°; C9 on C10 axial; C16 on C15 axial; O18 on C15 equatorial; hydrogen bond O17-H···O7 2.07 Å	0.00
2	C1-N2-C3-C4 9°; C3-C4-C5-C6 98°; C4-C5-C6-O7 -86°; C5-C6-O8-H29 -177°; C14-C15-C16-O17 -176°; C9 on C10 axial; C16 on C15 axial; O18 on C15 equatorial	1.44
3	C1-N2-C3-C4 -10°; C3-C4-C5-C6 -129°; C4-C5-C6-O7 -68°; C5-C6-O8-H29 4°; C14-C15-C16-O17 62°; C9 on C10 axial; C16 on C15 axial; O18 on C15 equatorial; hydrogen bond O8-H···O18 1.88 Å	15.54
4	C1-N2-C3-C4 -10°; C3-C4-C5-C6 -114°; C4-C5-C6-O7 -83°; C5-C6-O8-H29 -177°; C14-C15-C16-O17 -175°; C9 on C10 equatorial; C16 on C15 equatorial; O18 on C15 axial	16.70
5	C1-N2-C3-C4 8°; C3-C4-C5-C6 -44°; C4-C5-C6-O7 -45°; C5-C6-O8-H29 178°; C14-C15-C16-O17 61°; C9 on C10 axial; C16 on C15 axial; O18 on C15 equatorial	17.27

**CN/C(=C\[C@]1(C(=O)O)C[C@H]2COCC[C@@]2(CO)O1)c1cnsc1**

conformer	shape	energy above the lowest (kJ/mol)
1	C1-N2-C3-C4 138°; C3-C4-C5-C6 -97°; C4-C5-C6-O7 115°; C5-C6-O8-H29 179°; C14-C15-C16-O17 -176°; C9 on C10 axial; C16 on C15 axial; O18 on C15 equatorial; hydrogen bond N2-H···O18 1.94 Å	0.00
2	C1-N2-C3-C4 133°; C3-C4-C5-C6 -68°; C4-C5-C6-O7 96°; C5-C6-O8-H29 176°; C14-C15-C16-O17 60°; C9 on C10 axial; C16 on C15 axial; O18 on C15 equatorial; hydrogen bond N2-H···O18 2.13 Å	9.47
3	C1-N2-C3-C4 134°; C3-C4-C5-C6 -107°; C4-C5-C6-O7 -61°; C5-C6-O8-H29 1°; C14-C15-C16-O17 63°; C9 on C10 axial; C16 on C15 axial; O18 on C15 equatorial; hydrogen bond N2-H···O18 1.98 Å; hydrogen bond O8-H···O18 1.89 Å	20.08
4	C1-N2-C3-C4 -135°; C3-C4-C5-C6 -71°; C4-C5-C6-O7 92°; C5-C6-O8-H29 175°; C14-C15-C16-O17 60°; hydrogen bond N2-H···O7 2.20 Å	20.28
5	C1-N2-C3-C4 -133°; C3-C4-C5-C6 59°; C4-C5-C6-O7 -82°; C5-C6-O8-H29 5°; C14-C15-C16-O17 -171°; hydrogen bond N2-H···O7 2.06 Å; hydrogen bond O8-H···O18 1.90 Å	27.80

**O=CC(=O)C(=O)c1cccs1**

conformer	shape	energy above the lowest (kJ/mol)
1	O1-C2-C3-O4 153°; C2-C3-C5-O6 -50°; C3-C5-C7-C8 0°	0.00
2	O1-C2-C3-O4 148°; C2-C3-C5-O6 -44°; C3-C5-C7-C8 -176°	4.07
3	O1-C2-C3-O4 20°; C2-C3-C5-O6 24°; C3-C5-C7-C8 3°	4.73

**CCC[SiH3]**

conformer	shape	energy above the lowest (kJ/mol)
1	C1-C2-C3-Si4 180°	0.00
2	C1-C2-C3-Si4 65°	2.59

**CN(CB(O)O)C(=O)C[SiH3]**

conformer	shape	energy above the lowest (kJ/mol)
1	C1-N2-C3-B4 -110°; N2-C3-B4-O5 -56°; C3-B4-O5-H16 -2°; C3-B4-O6-H17 178°; C1-N2-C7-O8 177°; hydrogen bond O5-H···O8 1.81 Å	0.00
2	C1-N2-C3-B4 -108°; N2-C3-B4-O5 -57°; C3-B4-O5-H16 -1°; C3-B4-O6-H17 178°; C1-N2-C7-O8 178°; hydrogen bond O5-H···O8 1.81 Å	1.62
3	C1-N2-C3-B4 -105°; N2-C3-B4-O5 -55°; C3-B4-O5-H16 -3°; C3-B4-O6-H17 0°; C1-N2-C7-O8 175°; hydrogen bond O5-H···O8 1.84 Å	15.42

**N#C[C@H](c1ccccc1)C1CCC1**

conformer	shape	energy above the lowest (kJ/mol)
1	C2-C3-C4-C5 154°; C2-C3-C10-C11 57°	0.00
2	C2-C3-C4-C5 -34°; C2-C3-C10-C11 176°	3.78
3	C2-C3-C4-C5 136°; C2-C3-C10-C11 -67°	4.76
4	C2-C3-C4-C5 159°; C2-C3-C10-C11 -49°	5.29